Bond strengths (calculated, gas phase, 298.15 K, some bonds left out, machine-learned potential, ±2 kJ/mol)

**ClC1CCCC(C2CC2)N1**

bond: radicals formed | bond dissociation enthalpy (kJ/mol)
C-Cl: chlorine atom, [Cl] + [CH]1CCCC(C2CC2)N1 | 351.1
C-H: ClC1CCC[C](C2CC2)N1 + hydrogen atom, [H] | 386.7
C-C: ClC1CCC[CH]N1 + [CH]1CC1 | 397.7
C-H: Cl[C]1CCCC(C2CC2)N1 + hydrogen atom, [H] | 398.0
C-H: ClC1C[CH]CC(C2CC2)N1 + hydrogen atom, [H] | 417.2
C-H: ClC1CC[CH]C(C2CC2)N1 + hydrogen atom, [H] | 420.9
N-H: ClC1CCCC(C2CC2)[N]1 + hydrogen atom, [H] | 422.1
C-H: ClC1CCCC([C]2CC2)N1 + hydrogen atom, [H] | 450.7
C-H: ClC1CCCC(C2[CH]C2)N1 + hydrogen atom, [H] | 456.5

**CC#CC(O)COP(=O)(O)O**

C-C: CC#C[CH]O + [CH2]OP(=O)(O)O | 335.9
C-O: CC#C[CH]COP(=O)(O)O + hydroxyl radical, [OH] | 365.1
C-H: CC#C[C](O)COP(=O)(O)O + hydrogen atom, [H] | 365.2
C-H: [CH2]C#CC(O)COP(=O)(O)O + hydrogen atom, [H] | 383.8
C-O: [CH2]C(O)C#CC + [O]P(=O)(O)O | 414.2
C-H: CC#CC(O)[CH]OP(=O)(O)O + hydrogen atom, [H] | 422.2
O-H: CC#CC([O])COP(=O)(O)O + hydrogen atom, [H] | 459.5
O-P: CC#CC(O)C[O] + O=[P](O)O | 489.0
C-C: [C]#CC + O=P(O)(O)OC[CH]O | 489.8
O-H: CC#CC(O)COP([O])(=O)O + hydrogen atom, [H] | 492.9
O-P: CC#CC(O)CO[P](=O)O + hydroxyl radical, [OH] | 526.6
C-C: methyl radical, [CH3] + [C]#CC(O)COP(=O)(O)O | 530.5

**CSc1cc2ccc(C(N)=O)cc2o1**

C-S: methyl radical, [CH3] + NC(=O)c1ccc2cc([S])oc2c1 | 257.6
C-S: C[S] + NC(=O)c1ccc2c[c]oc2c1 | 393.0
C-H: [CH2]Sc1cc2ccc(C(N)=O)cc2o1 + hydrogen atom, [H] | 400.8
C-N: CSc1cc2ccc([C]=O)cc2o1 + amino radical, [NH2] | 408.6
C-C: CSc1cc2cc[c]cc2o1 + N[C]=O | 423.3
N-H: CSc1cc2ccc(C([NH])=O)cc2o1 + hydrogen atom, [H] | 460.6
C-H: CSc1cc2c[c]c(C(N)=O)cc2o1 + hydrogen atom, [H] | 465.7
C-H: CSc1cc2ccc(C(N)=O)[c]c2o1 + hydrogen atom, [H] | 474.7
C-H: CSc1cc2[c]cc(C(N)=O)cc2o1 + hydrogen atom, [H] | 475.7
C-H: CSc1[c]c2ccc(C(N)=O)cc2o1 + hydrogen atom, [H] | 505.0